**Reaction enthalpies from bond strengths (computed, isolated molecules, 298.15 K, bond dissociation enthalpies in kJ/mol, ±2 kJ/mol)**

C=Cc1cc(S(C)(=O)=O)no1 + water, O -> vinyl alcohol, C=CO + CS(=O)(=O)c1ccon1: ΔH 62.6 kJ/mol
  broken: C-C in C=Cc1cc(S(C)(=O)=O)no1 526.2, O-H in water, O 496.4
  formed: C-O in vinyl alcohol, C=CO 458.8, C-H in CS(=O)(=O)c1ccon1 501.2